Computed conformers of (4-methylphenyl)cyclopentane (Cc1ccc(C2CCCC2)cc1) (isolated molecules, atoms numbered as in the SMILES, hydrogens last, from a machine-learned potential, ±0.004 eV)

| conformer | shape | relative energy (eV) |
| --- | --- | --- |
| 1 | C4-C5-C6-C7 -60° | 0.000 |
| 2 | C4-C5-C6-C7 -123° | 0.007 |
| 3 | C4-C5-C6-C7 112° | 0.012 |
| 4 | C4-C5-C6-C7 -83° | 0.026 |
| 5 | C4-C5-C6-C7 -168° | 0.033 |